Calculated reaction enthalpies from bond strengths (isolated molecules, 298.15 K, bond dissociation enthalpies in kJ/mol, machine-learned potential, ±2 kJ/mol)

CCC=CCOO + methane, C -> CCC=CCOOC + hydrogen, [H][H]: ΔH 82 kJ/mol
  broken: O-H in CCC=CCOO 359, C-H in methane, C 438
  formed: O-C in CCC=CCOOC 280, H-H in hydrogen, [H][H] 435

COCC=CCOO + methane, C -> CCOC + C=CCOO: ΔH 20 kJ/mol
  broken: C-C in COCC=CCOO 414, C-H in methane, C 438
  formed: C-C in CCOC 365, C-H in C=CCOO 467